**Calculated bond dissociation enthalpies (isolated molecules, 298.15 K, ±0.5 kcal/mol)**

C=C(C)c1ccc(NC(C)=O)cc1

{"bond": "C-C", "radicals_formed": "C=[C]C + CC(=O)Nc1cc[c]cc1", "bond_dissociation_enthalpy_kcal_per_mol": 113.5}
{"bond": "C-H", "radicals_formed": "C=C(C)c1c[c]c(NC(C)=O)cc1 + [H]", "bond_dissociation_enthalpy_kcal_per_mol": 112.7}
{"bond": "C-H", "radicals_formed": "C=C(C)c1[c]cc(NC(C)=O)cc1 + [H]", "bond_dissociation_enthalpy_kcal_per_mol": 111.8}
{"bond": "C-H", "radicals_formed": "[CH]=C(C)c1ccc(NC(C)=O)cc1 + [H]", "bond_dissociation_enthalpy_kcal_per_mol": 111.4}
{"bond": "C-N", "radicals_formed": "C=C(C)c1cc[c]cc1 + CC([NH])=O", "bond_dissociation_enthalpy_kcal_per_mol": 110.1}
{"bond": "C-H", "radicals_formed": "[CH2]C(=O)Nc1ccc(C(=C)C)cc1 + [H]", "bond_dissociation_enthalpy_kcal_per_mol": 97.8}
{"bond": "N-H", "radicals_formed": "C=C(C)c1ccc([N]C(C)=O)cc1 + [H]", "bond_dissociation_enthalpy_kcal_per_mol": 94.5}
{"bond": "C-C", "radicals_formed": "C=[C]c1ccc(NC(C)=O)cc1 + [CH3]", "bond_dissociation_enthalpy_kcal_per_mol": 93.3}
{"bond": "C-H", "radicals_formed": "[CH2]C(=C)c1ccc(NC(C)=O)cc1 + [H]", "bond_dissociation_enthalpy_kcal_per_mol": 88.3}
{"bond": "C-C", "radicals_formed": "C=C(C)c1ccc(N[C]=O)cc1 + [CH3]", "bond_dissociation_enthalpy_kcal_per_mol": 87.8}
{"bond": "C-N", "radicals_formed": "C=C(C)c1ccc([NH])cc1 + C[C]=O", "bond_dissociation_enthalpy_kcal_per_mol": 81.3}

CSc1ccc2nc(Br)[nH]c2c1

{"bond": "C-H", "radicals_formed": "CSc1c[c]c2nc(Br)[nH]c2c1 + [H]", "bond_dissociation_enthalpy_kcal_per_mol": 114.7}
{"bond": "C-H", "radicals_formed": "CSc1[c]c2[nH]c(Br)nc2cc1 + [H]", "bond_dissociation_enthalpy_kcal_per_mol": 113.0}
{"bond": "C-H", "radicals_formed": "CSc1[c]cc2nc(Br)[nH]c2c1 + [H]", "bond_dissociation_enthalpy_kcal_per_mol": 112.3}
{"bond": "C-H", "radicals_formed": "[CH2]Sc1ccc2nc(Br)[nH]c2c1 + [H]", "bond_dissociation_enthalpy_kcal_per_mol": 93.2}
{"bond": "N-H", "radicals_formed": "CSc1ccc2c(c1)[N]C(Br)=N2 + [H]", "bond_dissociation_enthalpy_kcal_per_mol": 92.6}
{"bond": "C-S", "radicals_formed": "C[S] + Brc1nc2cc[c]cc2[nH]1", "bond_dissociation_enthalpy_kcal_per_mol": 86.0}
{"bond": "C-Br", "radicals_formed": "CSc1ccc2n[c][nH]c2c1 + [Br]", "bond_dissociation_enthalpy_kcal_per_mol": 83.5}
{"bond": "C-S", "radicals_formed": "[CH3] + [S]c1ccc2nc(Br)[nH]c2c1", "bond_dissociation_enthalpy_kcal_per_mol": 65.4}

C#CCCC(O)=CNC(C)=O

{"bond": "C-H", "radicals_formed": "[C]#CCCC(O)=CNC(C)=O + [H]", "bond_dissociation_enthalpy_kcal_per_mol": 133.2}
{"bond": "C-C", "radicals_formed": "[C]#C + [CH2]CC(O)=CNC(C)=O", "bond_dissociation_enthalpy_kcal_per_mol": 125.7}
{"bond": "C-N", "radicals_formed": "[CH]=C(O)CCC#C + CC([NH])=O", "bond_dissociation_enthalpy_kcal_per_mol": 113.6}
{"bond": "C-O", "radicals_formed": "C#CCC[C]=CNC(C)=O + [OH]", "bond_dissociation_enthalpy_kcal_per_mol": 112.8}
{"bond": "C-H", "radicals_formed": "C#CCCC(O)=[C]NC(C)=O + [H]", "bond_dissociation_enthalpy_kcal_per_mol": 111.3}
{"bond": "C-C", "radicals_formed": "C#CC[CH2] + CC(=O)NC=[C]O", "bond_dissociation_enthalpy_kcal_per_mol": 102.5}
{"bond": "C-H", "radicals_formed": "C#CCCC(O)=CNC([CH2])=O + [H]", "bond_dissociation_enthalpy_kcal_per_mol": 97.4}
{"bond": "C-C", "radicals_formed": "C#CCCC(O)=CN[C]=O + [CH3]", "bond_dissociation_enthalpy_kcal_per_mol": 90.2}
{"bond": "C-H", "radicals_formed": "C#C[CH]CC(O)=CNC(C)=O + [H]", "bond_dissociation_enthalpy_kcal_per_mol": 89.4}
{"bond": "C-H", "radicals_formed": "C#CC[CH]C(O)=CNC(C)=O + [H]", "bond_dissociation_enthalpy_kcal_per_mol": 87.6}
{"bond": "N-H", "radicals_formed": "C#CCCC(O)=C[N]C(C)=O + [H]", "bond_dissociation_enthalpy_kcal_per_mol": 85.7}
{"bond": "O-H", "radicals_formed": "C#CCCC([O])=CNC(C)=O + [H]", "bond_dissociation_enthalpy_kcal_per_mol": 74.9}
{"bond": "C-N", "radicals_formed": "C#CCCC(O)=C[NH] + C[C]=O", "bond_dissociation_enthalpy_kcal_per_mol": 74.8}
{"bond": "C-C", "radicals_formed": "C#C[CH2] + [CH2]C(O)=CNC(C)=O", "bond_dissociation_enthalpy_kcal_per_mol": 64.1}

CC(=O)NC(N)C(=O)OCCN

{"bond": "N-H", "radicals_formed": "CC(=O)[N]C(N)C(=O)OCCN + [H]", "bond_dissociation_enthalpy_kcal_per_mol": 109.1}
{"bond": "N-H", "radicals_formed": "CC(=O)NC(N)C(=O)OCC[NH] + [H]", "bond_dissociation_enthalpy_kcal_per_mol": 102.9}
{"bond": "C-O", "radicals_formed": "CC(=O)NC(N)[C]=O + NCC[O]", "bond_dissociation_enthalpy_kcal_per_mol": 101.4}
{"bond": "N-H", "radicals_formed": "CC(=O)NC([NH])C(=O)OCCN + [H]", "bond_dissociation_enthalpy_kcal_per_mol": 101.3}
{"bond": "C-H", "radicals_formed": "CC(=O)NC(N)C(=O)O[CH]CN + [H]", "bond_dissociation_enthalpy_kcal_per_mol": 100.3}
{"bond": "C-H", "radicals_formed": "[CH2]C(=O)NC(N)C(=O)OCCN + [H]", "bond_dissociation_enthalpy_kcal_per_mol": 98.6}
{"bond": "C-N", "radicals_formed": "C[C]=O + [NH]C(N)C(=O)OCCN", "bond_dissociation_enthalpy_kcal_per_mol": 97.4}
{"bond": "C-O", "radicals_formed": "CC(=O)NC(N)C([O])=O + [CH2]CN", "bond_dissociation_enthalpy_kcal_per_mol": 91.9}
{"bond": "C-H", "radicals_formed": "CC(=O)NC(N)C(=O)OC[CH]N + [H]", "bond_dissociation_enthalpy_kcal_per_mol": 90.5}
{"bond": "C-N", "radicals_formed": "[CH2]COC(=O)C(N)NC(C)=O + [NH2]", "bond_dissociation_enthalpy_kcal_per_mol": 88.9}
{"bond": "C-C", "radicals_formed": "[CH3] + NCCOC(=O)C(N)N[C]=O", "bond_dissociation_enthalpy_kcal_per_mol": 88.8}
{"bond": "C-C", "radicals_formed": "CC(=O)N[CH]N + NCCO[C]=O", "bond_dissociation_enthalpy_kcal_per_mol": 86.0}
{"bond": "C-C", "radicals_formed": "[CH2]OC(=O)C(N)NC(C)=O + [CH2]N", "bond_dissociation_enthalpy_kcal_per_mol": 83.4}
{"bond": "C-H", "radicals_formed": "CC(=O)N[C](N)C(=O)OCCN + [H]", "bond_dissociation_enthalpy_kcal_per_mol": 81.0}
{"bond": "C-N", "radicals_formed": "CC([NH])=O + N[CH]C(=O)OCCN", "bond_dissociation_enthalpy_kcal_per_mol": 79.0}
{"bond": "C-N", "radicals_formed": "CC(=O)N[CH]C(=O)OCCN + [NH2]", "bond_dissociation_enthalpy_kcal_per_mol": 72.3}